A relaxed molecule: computed positions (bohr); atoms in the order of the SMILES, hydrogens last

C=C(C)[C@H](O)/C=C\C(C)C

atom	x (bohr)	y (bohr)	z (bohr)
C1	-6.300	-0.405	-2.741
C2	-4.326	-0.219	-1.188
C3	-4.353	-1.188	1.475
C4	-1.876	0.984	-2.001
O5	-2.221	2.173	-4.389
C6	0.186	-0.960	-2.185
C7	2.278	-1.101	-0.779
C8	3.072	0.580	1.362
C9	5.587	1.853	0.740
C10	3.299	-0.966	3.790
H11	-8.035	-1.282	-2.112
H12	-6.213	0.325	-4.641
H13	-2.912	-2.636	1.747
H14	-3.949	0.331	2.813
H15	-6.186	-1.990	1.941
H16	-1.381	2.411	-0.587
H17	-0.576	2.604	-5.016
H18	-0.126	-2.352	-3.658
H19	3.594	-2.625	-1.192
H20	1.652	2.044	1.658
H21	6.214	3.037	2.304
H22	5.430	3.028	-0.943
H23	7.045	0.435	0.389
H24	1.500	-1.832	4.294
H25	4.688	-2.472	3.555
H26	3.910	0.223	5.357

Bonds of each atom but hydrogen, with their lengths:
C1: C2 2.519, H11 2.043, H12 2.037
C2: C1 2.519, C3 2.834, C4 2.848
C3: C2 2.834, H13 2.061, H14 2.064, H15 2.054
C4: C2 2.848, O5 2.690, C6 2.840, H16 2.069
O5: C4 2.690, H17 1.812
C6: C4 2.840, C7 2.525, H18 2.051
C7: C6 2.525, C8 2.836, H19 2.055
C8: C7 2.836, C9 2.887, C10 2.887, H20 2.061
C9: C8 2.887, H21 2.059, H22 2.059, H23 2.064
C10: C8 2.887, H24 2.059, H25 2.062, H26 2.060